# Computed isomers of C5H8F3NO4 (isolated molecules, 298.15 K, ±0.6 kcal/mol)

isomer: relative enthalpy (kcal/mol)
NC(=O)COCOCOC(F)(F)F: 20.1
O=C(O)[C@@H](CCO)NOC(F)(F)F: 41.5
CO[C@@](O)(CC(N)=O)OC(F)(F)F: 0.0
COC[C@@H](NOC(F)(F)F)C(=O)O: 51.2
NCCOC(=O)OCOC(F)(F)F: 13.9
CC(=O)OC[C@@](N)(O)OC(F)(F)F: 1.4